Calculated geometry and vibrations (isolated molecules, Å, at the energy minimum)

Fc1ccc(-c2ccccc2)nc1, C11H8FN:

Vibrational wavenumbers, cm⁻¹: 56, 70, 121, 200, 295, 327, 383, 411, 421, 451, 502, 554, 572, 624, 646, 707, 723, 748, 792, 847, 856, 861, 934, 941, 977, 992, 1008, 1017, 1037, 1041, 1069, 1101, 1135, 1173, 1200, 1252, 1270, 1289, 1325, 1329, 1355, 1413, 1483, 1513, 1542, 1620, 1637, 1644, 1654, 3180, 3187, 3188, 3196, 3205, 3207, 3213, 3220
Zero-point energy: 423 kJ/mol
Entropy at 298.15 K (vibrations below 60 cm^-1 counted as 60): 409.5 J/(mol K)
Rotational constants (GHz): 2.912, 0.402, 0.358

21
Fc1ccc(-c2ccccc2)nc1
C -0.6552 -0.1421 -0.1565
H -0.4936 -2.2705 -0.2752
C -1.1508 -1.4234 -0.4066
N 1.3177 -0.9817 0.9302
H -1.1499 1.9504 -0.0843
F 4.5940 0.3456 1.5025
C 2.7775 1.3326 0.3724
H -4.3302 -0.6418 -1.2875
H 3.0216 -1.6858 1.8723
C -3.3060 -0.5022 -0.9723
C -2.8244 0.7752 -0.7108
H -3.4752 1.6322 -0.8111
C 0.7534 0.0345 0.2630
C -1.5065 0.9541 -0.3075
C 2.5819 -0.8598 1.3295
H -2.8357 -2.5964 -1.0142
C -2.4654 -1.6003 -0.8167
C 1.4611 1.2014 -0.0412
H 3.3651 2.2124 0.1562
C 3.3266 0.2778 1.0728
H 0.9941 1.9877 -0.6151

Fc1ccc(Br)cn1, C5H3BrFN:

Vibrational wavenumbers, cm⁻¹: 110, 217, 298, 316, 429, 451, 518, 633, 640, 750, 844, 856, 945, 983, 1028, 1115, 1138, 1271, 1294, 1319, 1398, 1506, 1624, 1628, 3202, 3213, 3230
Zero-point energy: 185 kJ/mol
Entropy at 298.15 K (vibrations below 60 cm^-1 counted as 60): 347.2 J/(mol K)
Rotational constants (GHz): 5.880, 0.638, 0.576

11
Fc1ccc(Br)cn1
Br 2.1124 2.1000 0.8548
H 2.0670 -0.3797 -0.7975
C -0.5230 1.0482 0.8453
C -1.2159 -0.8112 -0.2278
N -1.5163 0.2047 0.5377
H -0.7741 1.8880 1.4775
C 0.7700 0.8682 0.3836
C 1.0646 -0.2227 -0.4285
F -2.2182 -1.6369 -0.5240
H 0.1929 -1.9625 -1.3726
C 0.0407 -1.0961 -0.7485